# Computed conformers (isolated molecules, atoms numbered as in the SMILES, hydrogens last, from a machine-learned potential, ±0.4 kJ/mol)

## CO[C@H]1CSCC[C@H]2[C@H]1N[C@]1(/C=N/O)CCC[C@H]21

conformer	shape	energy above the lowest (kJ/mol)
1	C1-O2-C3-C4 140°; N10-C11-C12-N13 -4°; C12-N13-O14-H33 -179°	0.00
2	C1-O2-C3-C4 74°; N10-C11-C12-N13 -149°; C12-N13-O14-H33 -178°; hydrogen bond N10-H···O2 2.19 Å	3.85
3	C1-O2-C3-C4 70°; N10-C11-C12-N13 -130°; C12-N13-O14-H33 -179°	6.50
4	C1-O2-C3-C4 141°; N10-C11-C12-N13 -123°; C12-N13-O14-H33 180°	7.19
5	C1-O2-C3-C4 152°; N10-C11-C12-N13 -2°; C12-N13-O14-H33 -179°	9.06

## CO[C@H]1CSCC[C@H]2[C@H]1N[C@@]1(/C=N\O)CCC[C@H]21

conformer	shape	energy above the lowest (kJ/mol)
1	C1-O2-C3-C4 73°; N10-C11-C12-N13 63°; C12-N13-O14-H33 179°; hydrogen bond N10-H···O14 2.27 Å	0.00
2	C1-O2-C3-C4 87°; N10-C11-C12-N13 46°; C12-N13-O14-H33 -20°; hydrogen bond O14-H···N10 1.80 Å	9.42

## CO[C@H]1CSCC[C@H]2[C@@H]1N[C@]1(/C=N/O)CCC[C@H]21

conformer	shape	energy above the lowest (kJ/mol)
1	C1-O2-C3-C4 82°; N10-C11-C12-N13 121°; C12-N13-O14-H33 -178°	0.00
2	C1-O2-C3-C4 85°; N10-C11-C12-N13 -134°; C12-N13-O14-H33 -180°	10.08
3	C1-O2-C3-C4 88°; N10-C11-C12-N13 -5°; C12-N13-O14-H33 177°; hydrogen bond N10-H···O2 2.16 Å	14.56
4	C1-O2-C3-C4 80°; N10-C11-C12-N13 -2°; C12-N13-O14-H33 177°	17.39

## CC(=O)NCCc1ccc(C(F)(F)F)cc1

conformer	shape	energy above the lowest (kJ/mol)
1	C1-C2-N4-C5 174°; C2-N4-C5-C6 -73°; N4-C5-C6-C7 -58°; C5-C6-C7-C8 -81°; C9-C10-C11-F12 33°	0.00
2	C1-C2-N4-C5 177°; C2-N4-C5-C6 -75°; N4-C5-C6-C7 -58°; C5-C6-C7-C8 97°; C9-C10-C11-F12 112°	0.13
3	C1-C2-N4-C5 178°; C2-N4-C5-C6 -78°; N4-C5-C6-C7 174°; C5-C6-C7-C8 98°; C9-C10-C11-F12 151°	2.54
4	C1-C2-N4-C5 179°; C2-N4-C5-C6 -119°; N4-C5-C6-C7 55°; C5-C6-C7-C8 -147°; C9-C10-C11-F12 -42°	5.00
5	C1-C2-N4-C5 173°; C2-N4-C5-C6 -106°; N4-C5-C6-C7 54°; C5-C6-C7-C8 -118°; C9-C10-C11-F12 -75°	5.39

## CO/C=C/C=C/C=C\N(C)C

conformer	shape	energy above the lowest (kJ/mol)
1	C1-O2-C3-C4 0°; C3-C4-C5-C6 -179°; C5-C6-C7-C8 179°; C7-C8-N9-C10 148°	0.00
2	C1-O2-C3-C4 179°; C3-C4-C5-C6 -179°; C5-C6-C7-C8 179°; C7-C8-N9-C10 5°	7.67
3	C1-O2-C3-C4 -1°; C3-C4-C5-C6 -34°; C5-C6-C7-C8 178°; C7-C8-N9-C10 148°	12.46
4	C1-O2-C3-C4 0°; C3-C4-C5-C6 -180°; C5-C6-C7-C8 46°; C7-C8-N9-C10 -147°	13.81

## CO/C=C/C=C\C=C\N(C)C

conformer	shape	energy above the lowest (kJ/mol)
1	C1-O2-C3-C4 1°; C3-C4-C5-C6 -180°; C5-C6-C7-C8 -179°; C7-C8-N9-C10 8°	0.00
2	C1-O2-C3-C4 -169°; C3-C4-C5-C6 -180°; C5-C6-C7-C8 180°; C7-C8-N9-C10 -8°	8.10
3	C1-O2-C3-C4 0°; C3-C4-C5-C6 177°; C5-C6-C7-C8 -40°; C7-C8-N9-C10 6°	12.08
4	C1-O2-C3-C4 1°; C3-C4-C5-C6 42°; C5-C6-C7-C8 -177°; C7-C8-N9-C10 -8°	12.53